**Tautomers, calculated (gas phase, 298.15 K, ±0.02 eV)**

tautomer A: tautomer B | ΔH (A to B) (eV) | ΔG (A to B) (eV)
C=C(O)N=C1C=C(S)C(Br)=CC1: CC(=O)Nc1ccc(Br)c(S)c1 | -2.088 | -2.124
CC(O)=NC1=CC(=S)C(Br)C=C1: CC(=O)Nc1ccc(Br)c(S)c1 | -1.374 | -1.401
C=C(O)NC1=CC(=S)C(Br)C=C1: CC(=O)Nc1ccc(Br)c(S)c1 | -1.920 | -1.956
C=C(O)N=C1C=CC(Br)C(=S)C1: CC(=O)Nc1ccc(Br)c(S)c1 | -2.137 | -2.178
CC(O)=NCN=C(O)OCC1CC1: CC(=O)NCNC(=O)OCC1CC1 | -1.391 | -1.449
CC(=O)NCN=C(O)OCC1CC1: CC(=O)NCNC(=O)OCC1CC1 | -0.722 | -0.765
CC(O)=NCNC(=O)OCC1CC1: CC(=O)NCNC(=O)OCC1CC1 | -0.513 | -0.568
C=C(O)NCNC(=O)OCC1CC1: CC(=O)NCNC(=O)OCC1CC1 | -1.116 | -1.138
C=C(O)OC(C=C(O)O)C(=C)C: C=C(C)C(CC(=O)O)OC(C)=O | -2.140 | -2.186
C=C(O)OC(CC(=O)O)C(=C)C: C=C(C)C(CC(=O)O)OC(C)=O | -1.062 | -1.119
C=C(C)C(C=C(O)O)OC(C)=O: C=C(C)C(CC(=O)O)OC(C)=O | -0.780 | -0.825